Conformers, computed (isolated molecules, atoms numbered as in the SMILES, hydrogens last, machine-learned potential, ±0.1 kcal/mol):

C1N[C@H]2CC[C@H]3CCSCC[C@@]32CO1:

conformer: shape | relative energy (kcal/mol)
1: differs in other angles | 0.00
2: C4 on C3 axial; C11 on C12 axial; C6 on C12 equatorial | 1.30
3: differs in other angles | 1.88
4: differs in other angles | 4.03
5: C4 on C3 axial; C11 on C12 equatorial; C6 on C12 axial | 6.03

C=CC/C=[O+]\[O-]:

1: C1-C2-C3-C4 -117°; C2-C3-C4-O5 -178° | 0.00
2: C1-C2-C3-C4 -118°; C2-C3-C4-O5 -74° | 0.26
3: C1-C2-C3-C4 99°; C2-C3-C4-O5 -82° | 1.30
4: C1-C2-C3-C4 180°; C2-C3-C4-O5 180° | 1.75

12
C=CC/C=[O+]\[O-] conformer 1, 0.00 kcal/mol
C -0.297 2.061 -0.341
C -0.751 0.855 -0.011
C 0.129 -0.265 0.446
C 0.102 -1.427 -0.457
O 0.767 -2.475 -0.193
O 1.495 -2.452 0.955
H 0.759 2.293 -0.296
H -0.967 2.847 -0.656
H -1.815 0.654 -0.061
H -0.143 -0.639 1.441
H 1.174 0.042 0.555
H -0.454 -1.494 -1.382

12
C=CC/C=[O+]\[O-] conformer 2, 0.26 kcal/mol
C -1.475 -1.318 -0.418
C -0.364 -0.821 0.120
C -0.168 0.652 0.380
C 0.976 1.170 -0.398
O 2.176 0.912 -0.081
O 2.373 0.130 1.015
H -2.306 -0.681 -0.693
H -1.586 -2.379 -0.585
H 0.464 -1.459 0.395
H 0.075 0.803 1.436
H -1.065 1.207 0.113
H 0.901 1.784 -1.285

12
C=CC/C=[O+]\[O-] conformer 3, 1.30 kcal/mol
C -0.747 -1.089 1.228
C -0.506 -0.938 -0.072
C -0.399 0.411 -0.746
C 1.028 0.767 -0.894
O 1.697 1.280 0.056
O 1.053 1.519 1.225
H -0.884 -0.233 1.872
H -0.802 -2.074 1.668
H -0.341 -1.805 -0.701
H -0.867 1.176 -0.127
H -0.860 0.386 -1.732
H 1.628 0.601 -1.777

12
C=CC/C=[O+]\[O-] conformer 4, 1.75 kcal/mol
C 1.644 -0.722 -1.253
C 0.556 -0.806 -0.491
C -0.119 0.383 0.130
C -1.303 0.037 0.924
O -1.979 0.932 1.517
O -1.540 2.210 1.366
H 2.097 -1.605 -1.676
H 2.108 0.230 -1.470
H 0.124 -1.782 -0.299
H -0.440 1.128 -0.609
H 0.546 0.957 0.787
H -1.692 -0.961 1.074